## Conformers (computed, isolated molecules, atoms numbered as in the SMILES, hydrogens last, from a machine-learned potential, ±0.004 eV)

### C=C[C@H](CF)OC(=O)CC=O

conformer: shape, ΔE (eV)
- 1: C1-C2-C3-C4 -119°; C2-C3-C4-F5 176°; C2-C3-O6-C7 -81°; C3-O6-C7-O8 -5°; O6-C7-C9-C10 -78°, 0.000
- 2: C1-C2-C3-C4 -127°; C2-C3-C4-F5 -53°; C2-C3-O6-C7 -89°; C3-O6-C7-O8 2°; O6-C7-C9-C10 80°, 0.004
- 3: C1-C2-C3-C4 -118°; C2-C3-C4-F5 -55°; C2-C3-O6-C7 -157°; C3-O6-C7-O8 -1°; O6-C7-C9-C10 -179°, 0.007
- 4: C1-C2-C3-C4 -117°; C2-C3-C4-F5 -54°; C2-C3-O6-C7 -156°; C3-O6-C7-O8 0°; O6-C7-C9-C10 172°, 0.010
- 5: C1-C2-C3-C4 -119°; C2-C3-C4-F5 -50°; C2-C3-O6-C7 -153°; C3-O6-C7-O8 5°; O6-C7-C9-C10 86°, 0.010

### C=CO[C@H](C=C)/C=C\C(=O)OC

- 1: C1-C2-O3-C4 -1°; C2-O3-C4-C5 -166°; O3-C4-C5-C6 -4°; O3-C4-C7-C8 -156°; C7-C8-C9-O10 -8°, 0.000
- 2: C1-C2-O3-C4 0°; C2-O3-C4-C5 -166°; O3-C4-C5-C6 133°; O3-C4-C7-C8 -149°; C7-C8-C9-O10 -4°, 0.021
- 3: C1-C2-O3-C4 2°; C2-O3-C4-C5 -161°; O3-C4-C5-C6 -141°; O3-C4-C7-C8 -138°; C7-C8-C9-O10 2°, 0.047
- 4: C1-C2-O3-C4 -167°; C2-O3-C4-C5 -167°; O3-C4-C5-C6 -5°; O3-C4-C7-C8 -150°; C7-C8-C9-O10 -11°, 0.070
- 5: C1-C2-O3-C4 179°; C2-O3-C4-C5 -71°; O3-C4-C5-C6 128°; O3-C4-C7-C8 -151°; C7-C8-C9-O10 -3°, 0.074